## Computed electron affinities of radicals (gas phase, 298.15 K, machine-learned potential, ±0.5 kcal/mol)

radical,anion,electron affinity (kcal/mol)
C=CCSS[CH]C=O,C=CCSS[CH-]C=O,58.0
CC#CCSS[CH]S(C)(=O)=O,CC#CCSS[CH-]S(C)(=O)=O,63.9
[CH2]S(=O)(=O)CSSCC#CC,[CH2-]S(=O)(=O)CSSCC#CC,60.0
[CH2]C(=O)CCSSCN(C)C,[CH2-]C(=O)CCSSCN(C)C,50.7
CC(=O)[CH]CSSCN(C)C,CC(=O)[CH-]CSSCN(C)C,50.6
[CH2]C(=O)CCSSCc1ccc(Cl)cc1,[CH2-]C(=O)CCSSCc1ccc(Cl)cc1,57.1
CC(=O)[CH]CSSCc1ccc(Cl)cc1,CC(=O)[CH-]CSSCc1ccc(Cl)cc1,56.8
[CH2]C(=O)CSSCC1CO1,[CH2-]C(=O)CSSCC1CO1,58.0
CC(=O)[CH]SSCC1CO1,CC(=O)[CH-]SSCC1CO1,57.9